A relaxed molecule, calculated positions (Å). Atoms in the order of the SMILES, hydrogens last

**O=C(CC1CC1)SC[C@H]1CO1**

atom,x (Å),y (Å),z (Å)
O1,0.812,1.072,-0.228
C2,0.324,-0.004,0.015
C3,0.786,-1.290,-0.633
C4,0.528,-1.246,-2.118
C5,-0.836,-1.616,-2.626
C6,0.333,-2.536,-2.859
S7,-1.037,-0.235,1.131
C8,-1.286,1.467,1.678
C9,-0.431,1.795,2.866
C10,0.843,2.489,2.704
O11,-0.323,3.185,3.170
H12,0.272,-2.143,-0.186
H13,1.854,-1.390,-0.430
H14,1.042,-0.452,-2.639
H15,-1.228,-1.070,-3.470
H16,-1.573,-1.916,-1.896
H17,0.371,-3.451,-2.285
H18,0.729,-2.610,-3.860
H19,-2.342,1.558,1.925
H20,-1.051,2.126,0.844
H21,-0.567,1.158,3.733
H22,1.165,2.752,1.706
H23,1.617,2.359,3.450